# Isomers of C6H11FN2O, calculated (gas phase, 298.15 K, ±0.2 kcal/mol)

isomer	enthalpy above the lowest of these (kcal/mol)
N[C@@H]1[C@@H]2CN[C@H]2OC[C@H]1F	12.9
N[C@@H]1[C@@H]2CN[C@H]2OC[C@@H]1F	12.5
N[C@@H]1[C@@H]2CN[C@@H]2OC[C@@H]1F	1.2
N[C@@H]1[C@@H]2CN[C@@H]2OC[C@H]1F	0.0